Computed conformers (isolated molecules, atoms numbered as in the SMILES, hydrogens last, machine-learned potential, ±0.1 kcal/mol)

COC(=O)c1cc(C)ncc1NS(=O)(=O)[C@@H]1N[C@@H]2SCNC[C@H]2O1

conformer	shape	energy above the lowest (kcal/mol)
1	C1-O2-C3-O4 2°; O2-C3-C5-C6 2°; C10-C11-N12-S13 -29°; C11-N12-S13-O14 175°; N12-S13-C16-N17 60°; N17 on C18 equatorial; O24 on C23 equatorial; hydrogen bond N12-H···O4 1.86 Å	0.00
2	C1-O2-C3-O4 0°; O2-C3-C5-C6 26°; C10-C11-N12-S13 -57°; C11-N12-S13-O14 -166°; N12-S13-C16-N17 -37°; N17 on C18 equatorial; O24 on C23 equatorial; hydrogen bond N12-H···O4 1.93 Å	1.30
3	C1-O2-C3-O4 0°; O2-C3-C5-C6 27°; C10-C11-N12-S13 -57°; C11-N12-S13-O14 -166°; N12-S13-C16-N17 -38°; N17 on C18 equatorial; O24 on C23 equatorial; hydrogen bond N12-H···O4 1.94 Å	1.32
4	C1-O2-C3-O4 1°; O2-C3-C5-C6 -5°; C10-C11-N12-S13 45°; C11-N12-S13-O14 179°; N12-S13-C16-N17 55°; N17 on C18 equatorial; O24 on C23 equatorial; hydrogen bond N12-H···O4 1.88 Å	1.49
5	C1-O2-C3-O4 -2°; O2-C3-C5-C6 167°; C10-C11-N12-S13 73°; C11-N12-S13-O14 -174°; N12-S13-C16-N17 -61°; N17 on C18 equatorial; O24 on C23 equatorial	4.40

COC(=O)c1cc(C)ncc1NS(=O)(=O)[C@@H]1N[C@H]2SCNC[C@@H]2O1

conformer	shape	energy above the lowest (kcal/mol)
1	C1-O2-C3-O4 0°; O2-C3-C5-C6 -6°; C10-C11-N12-S13 35°; C11-N12-S13-O14 15°; N12-S13-C16-N17 -175°; N17 on C18 equatorial; O24 on C23 equatorial; hydrogen bond N12-H···O4 1.85 Å	0.00
2	C1-O2-C3-O4 -1°; O2-C3-C5-C6 6°; C10-C11-N12-S13 -58°; C11-N12-S13-O14 53°; N12-S13-C16-N17 -61°; N17 on C18 equatorial; O24 on C23 equatorial; hydrogen bond N12-H···O4 1.94 Å; hydrogen bond N17-H···O4 2.20 Å	1.10
3	C1-O2-C3-O4 0°; O2-C3-C5-C6 -7°; C10-C11-N12-S13 57°; C11-N12-S13-O14 -174°; N12-S13-C16-N17 -64°; N17 on C18 equatorial; O24 on C23 equatorial; hydrogen bond N12-H···O4 1.92 Å	2.17
4	C1-O2-C3-O4 0°; O2-C3-C5-C6 -7°; C10-C11-N12-S13 61°; C11-N12-S13-O14 -174°; N12-S13-C16-N17 -66°; N17 on C18 equatorial; O24 on C23 equatorial; hydrogen bond N12-H···O4 1.94 Å	2.21
5	C1-O2-C3-O4 0°; O2-C3-C5-C6 -11°; C10-C11-N12-S13 50°; C11-N12-S13-O14 -53°; N12-S13-C16-N17 71°; N17 on C18 equatorial; O24 on C23 equatorial; hydrogen bond N12-H···O4 1.84 Å	3.23